Computed geometry and vibrations (isolated molecules, Å, at the energy minimum):

CC(C)[C@H]1C[C@@H](C2CC2)C(=O)O1, C10H16O2

28
CC(C)[C@H]1C[C@@H](C2CC2)C(=O)O1
H -0.079 -4.309 1.107
H 1.538 -0.977 0.620
H -1.458 4.506 0.206
C -0.601 3.867 0.066
H 0.372 -2.265 -2.002
H -1.098 -2.328 0.005
H -0.151 -2.946 2.231
H -0.903 3.763 -2.137
C 0.030 1.361 0.203
C 0.458 -0.966 0.432
H 0.216 4.049 0.748
C -0.270 3.422 -1.333
C -0.847 2.448 -0.342
H 1.719 -2.886 -1.044
C -0.431 0.841 1.557
H 1.038 1.761 0.361
C 0.632 -2.881 -1.142
C -0.014 -2.376 0.143
H 0.844 0.130 -1.423
C 0.297 -3.306 1.308
H 1.376 -3.377 1.457
H -1.880 2.161 -0.489
H 0.314 -3.901 -1.352
O -0.943 1.452 2.449
C 0.112 0.082 -0.620
H 0.772 3.308 -1.593
H -0.865 -0.144 -1.054
O -0.179 -0.489 1.639

Frequencies (harmonic, cm-1): 52, 60, 76, 110, 151, 183, 225, 242, 251, 295, 324, 372, 387, 422, 480, 542, 599, 652, 722, 772, 820, 840, 853, 896, 927, 937, 946, 968, 977, 1006, 1033, 1054, 1072, 1077, 1098, 1131, 1156, 1161, 1190, 1199, 1204, 1217, 1229, 1233, 1273, 1310, 1316, 1339, 1358, 1371, 1407, 1420, 1427, 1444, 1476, 1496, 1496, 1501, 1513, 1521, 1522, 1845, 3005, 3017, 3029, 3031, 3036, 3044, 3103, 3108, 3120, 3128, 3137, 3143, 3154, 3159, 3231, 3247
Zero-point energy: 645 kJ/mol
Entropy at 298.15 K (vibrations below 60 cm^-1 counted as 60): 458.3 J/(mol K)
Rotational constants (GHz): 1.898, 0.530, 0.431

CC(C)[C@H]1C[C@H](C2CC2)OC1=O, C10H16O2

28
CC(C)[C@H]1C[C@H](C2CC2)OC1=O
C 0.172 1.400 0.474
O -0.213 2.484 0.807
H 2.592 -0.403 -0.265
H -2.969 -0.902 -0.914
H 2.926 -1.555 3.263
H 1.770 -2.311 1.196
H 2.743 0.183 2.727
C 1.633 -0.364 0.249
H 0.285 -0.048 2.711
H -2.304 1.485 -0.615
H 0.410 -1.796 3.207
C 1.669 -1.265 1.456
H -1.879 -1.032 -2.296
H -3.279 0.030 -2.379
C 2.354 -0.824 2.713
C -0.626 0.286 -0.177
H 0.740 -0.380 -1.717
H -1.162 -0.206 0.640
O 1.458 1.007 0.657
C 0.857 -0.964 2.685
H -0.421 0.975 -2.962
C -1.029 1.608 -2.314
C 0.463 -0.647 -0.697
C -1.656 0.809 -1.178
H -0.407 2.420 -1.937
H -1.810 2.048 -2.933
C -2.496 -0.341 -1.720
H 0.178 -1.697 -0.680

Frequencies (harmonic, cm-1): 55, 68, 91, 92, 158, 197, 226, 256, 257, 285, 310, 392, 418, 496, 513, 572, 593, 697, 763, 768, 806, 810, 838, 877, 930, 934, 939, 969, 989, 1016, 1035, 1038, 1054, 1068, 1090, 1120, 1137, 1146, 1178, 1192, 1206, 1213, 1229, 1240, 1285, 1308, 1335, 1361, 1371, 1391, 1395, 1410, 1422, 1426, 1469, 1493, 1498, 1506, 1516, 1517, 1520, 1839, 3028, 3033, 3036, 3050, 3068, 3085, 3100, 3108, 3114, 3120, 3127, 3151, 3154, 3160, 3238, 3251
Zero-point energy: 647 kJ/mol
Entropy at 298.15 K (vibrations below 60 cm^-1 counted as 60): 452.5 J/(mol K)
Rotational constants (GHz): 1.755, 0.621, 0.554

CC(C)[C@H]1C[C@H](C=O)OC1=O, C8H12O3

23
CC(C)[C@H]1C[C@H](C=O)OC1=O
C 0.351 1.088 -0.924
H -1.037 -3.104 0.176
H -1.277 -1.080 -1.074
H 2.458 1.449 -0.531
H -1.792 1.297 -1.296
C 1.525 2.002 -0.589
O 2.490 -0.932 -0.262
C -0.563 -2.221 0.605
C -1.027 -0.918 -0.025
C 0.221 -0.047 0.092
H -1.167 2.323 -0.003
C 1.338 -1.079 0.019
H 0.021 -2.803 2.667
H 1.625 2.778 -1.347
C -0.939 1.897 -0.983
H 0.527 0.634 -1.904
H 1.352 2.494 0.370
H -1.896 -0.521 0.492
C -0.766 -2.269 2.110
H 0.265 0.379 1.102
O -1.716 -1.773 2.662
H -0.834 2.722 -1.687
O 0.840 -2.314 0.331

Frequencies (harmonic, cm-1): 46, 65, 79, 124, 175, 230, 232, 266, 303, 335, 365, 399, 445, 515, 574, 610, 698, 738, 814, 853, 890, 935, 950, 968, 984, 1014, 1048, 1089, 1112, 1142, 1161, 1183, 1208, 1220, 1280, 1299, 1321, 1351, 1354, 1363, 1396, 1403, 1408, 1425, 1495, 1496, 1503, 1512, 1526, 1785, 1851, 2960, 3003, 3024, 3031, 3035, 3065, 3078, 3102, 3108, 3120, 3146, 3151
Zero-point energy: 505 kJ/mol
Entropy at 298.15 K (vibrations below 60 cm^-1 counted as 60): 436.0 J/(mol K)
Rotational constants (GHz): 1.656, 0.816, 0.627

CC(C)[C@H]1C[C@@H](C=O)OC1=O, C8H12O3

23
CC(C)[C@H]1C[C@@H](C=O)OC1=O
H 0.602 -0.622 2.071
H -0.586 -0.688 -1.600
H -1.522 -2.595 -0.337
H -1.867 0.660 -0.041
H 1.499 -2.115 1.851
C -0.389 1.983 -0.942
H -0.435 0.953 0.956
H 2.064 -0.643 1.070
O 0.946 1.701 -1.375
O -1.359 3.974 -0.064
C 0.333 -1.563 0.127
C -0.383 3.277 -0.170
H -0.684 -3.215 1.086
O 2.243 -0.108 -1.619
C -0.931 -2.309 0.533
C 1.198 0.363 -1.285
H 0.573 3.519 0.326
H -1.557 -1.690 1.178
C -0.023 -0.345 -0.725
C 1.174 -1.205 1.347
C -0.790 0.794 -0.064
H 0.936 -2.210 -0.515
H -1.041 2.082 -1.810

Frequencies (harmonic, cm-1): 61, 65, 73, 109, 164, 221, 247, 260, 279, 310, 388, 397, 419, 490, 566, 583, 677, 746, 811, 871, 919, 935, 945, 973, 997, 1032, 1040, 1099, 1112, 1143, 1178, 1187, 1208, 1231, 1267, 1309, 1331, 1347, 1360, 1375, 1391, 1407, 1412, 1428, 1494, 1499, 1506, 1517, 1518, 1790, 1857, 2954, 3018, 3029, 3036, 3052, 3060, 3077, 3102, 3110, 3115, 3121, 3143
Zero-point energy: 505 kJ/mol
Entropy at 298.15 K (vibrations below 60 cm^-1 counted as 60): 440.2 J/(mol K)
Rotational constants (GHz): 1.744, 0.733, 0.596

CC(C)[C@H]1C[C@H](CN)OC1=O, C8H15NO2

26
CC(C)[C@H]1C[C@H](CN)OC1=O
O -0.716 1.548 -1.215
H 1.919 -0.099 -3.435
C -0.876 0.190 -1.671
H 1.455 0.097 0.108
H -1.319 -1.058 0.036
H 0.117 -1.564 -0.858
H 0.121 -2.109 1.896
H 0.921 0.809 2.335
H 1.776 -1.505 1.995
H -0.461 0.676 -3.706
H 1.541 1.208 -2.555
H -1.933 0.069 -1.907
O 0.312 2.650 0.432
C -1.148 0.317 2.395
H -0.203 -1.017 -3.279
H -1.173 0.266 3.483
H -1.499 1.305 2.099
C 0.267 0.053 1.894
C 0.024 1.607 -0.080
N 1.356 0.218 -2.658
H 0.718 -1.429 3.407
C -0.061 0.009 -2.936
H -1.853 -0.427 2.021
C -0.442 -0.702 -0.502
C 0.404 0.213 0.378
C 0.752 -1.326 2.323

Frequencies (harmonic, cm-1): 51, 71, 90, 141, 161, 211, 230, 256, 265, 288, 312, 364, 399, 497, 533, 564, 600, 699, 780, 808, 839, 869, 888, 933, 939, 973, 989, 996, 1031, 1045, 1075, 1116, 1138, 1176, 1200, 1204, 1215, 1229, 1285, 1315, 1320, 1349, 1368, 1380, 1393, 1405, 1409, 1425, 1430, 1491, 1495, 1503, 1506, 1516, 1518, 1663, 1835, 3011, 3027, 3034, 3049, 3062, 3072, 3080, 3087, 3099, 3108, 3112, 3117, 3129, 3510, 3596
Zero-point energy: 603 kJ/mol
Entropy at 298.15 K (vibrations below 60 cm^-1 counted as 60): 442.6 J/(mol K)
Rotational constants (GHz): 1.740, 0.798, 0.687

CC(C)[C@H]1C[C@H](Cc2ccccc2)OC1=O, C14H18O2

34
CC(C)[C@H]1C[C@H](Cc2ccccc2)OC1=O
C -1.353 0.499 -1.540
H 4.254 -1.584 -0.355
C -0.456 0.535 0.695
H -1.362 -1.239 -0.219
C -0.920 -0.575 2.891
H -2.507 0.029 0.221
H -1.967 2.562 1.844
C -0.793 0.761 2.170
H -2.941 1.096 2.036
H 3.896 0.683 -1.282
H -2.318 0.703 -2.000
H -1.103 -0.426 3.954
C 1.076 -1.938 -1.478
H 0.488 -0.013 0.641
C 3.309 -1.328 -0.812
C 3.108 -0.054 -1.334
H 0.054 1.309 2.589
O -0.758 1.786 -1.282
H -2.173 1.832 3.432
C 1.892 0.277 -1.921
H -1.754 -1.155 2.490
C -2.041 1.613 2.373
H 1.737 1.272 -2.316
C -0.487 -0.270 -2.538
C 0.857 -0.658 -1.989
H 2.445 -3.269 -0.501
C -0.210 1.837 -0.042
C -1.507 -0.162 -0.165
H 0.288 -2.678 -1.541
H -0.368 0.355 -3.424
H -1.041 -1.162 -2.837
H -0.013 -1.171 2.782
C 2.292 -2.273 -0.892
O 0.376 2.805 0.351

Frequencies (harmonic, cm-1): 37, 46, 64, 75, 107, 128, 158, 204, 231, 257, 263, 309, 313, 378, 399, 416, 443, 495, 502, 557, 568, 616, 629, 695, 716, 747, 765, 807, 831, 865, 871, 883, 923, 934, 936, 970, 990, 992, 1008, 1010, 1020, 1036, 1050, 1060, 1074, 1108, 1121, 1169, 1174, 1190, 1201, 1208, 1222, 1230, 1235, 1286, 1310, 1325, 1336, 1353, 1364, 1369, 1380, 1396, 1406, 1410, 1426, 1481, 1488, 1492, 1497, 1507, 1516, 1517, 1533, 1630, 1654, 1838, 3027, 3034, 3041, 3044, 3052, 3070, 3087, 3096, 3098, 3107, 3112, 3118, 3125, 3166, 3182, 3189, 3198, 3209
Zero-point energy: 770 kJ/mol
Entropy at 298.15 K (vibrations below 60 cm^-1 counted as 60): 507.7 J/(mol K)
Rotational constants (GHz): 0.797, 0.413, 0.374